## Reaction enthalpies from bond strengths (computed, isolated molecules, 298.15 K, bond dissociation enthalpies in kcal/mol, from a machine-learned potential, ±0.5 kcal/mol)

Cc1ccnc([N+](=O)[O-])c1 + F → O=[N+]([O-])c1cc(CF)ccn1 + [H][H]; broken C-H in Cc1ccnc([N+](=O)[O-])c1 91.2, F-H in F 136.3; formed C-F in O=[N+]([O-])c1cc(CF)ccn1 99.4, H-H in [H][H] 104.1; ΔH 227.5 - 203.5 = 24.0 kcal/mol